**Conformers, computed (gas phase, atoms numbered as in the SMILES, hydrogens last, ±0.1 kcal/mol)**

O=C(/C=C(\O)c1ccc(Cl)cc1)CC1CCC1

conformer: shape | energy above the lowest (kcal/mol)
1: O1-C2-C3-C4 0°; C3-C4-O5-H19 0°; C3-C4-C6-C7 162°; O1-C2-C13-C14 -11°; C2-C13-C14-C15 -175°; hydrogen bond O5-H···O1 1.62 Å | 0.00
2: O1-C2-C3-C4 1°; C3-C4-O5-H19 0°; C3-C4-C6-C7 167°; O1-C2-C13-C14 4°; C2-C13-C14-C15 70°; hydrogen bond O5-H···O1 1.62 Å | 0.01
3: O1-C2-C3-C4 0°; C3-C4-O5-H19 0°; C3-C4-C6-C7 165°; O1-C2-C13-C14 62°; C2-C13-C14-C15 174°; hydrogen bond O5-H···O1 1.60 Å | 0.19
4: O1-C2-C3-C4 0°; C3-C4-O5-H19 0°; C3-C4-C6-C7 15°; O1-C2-C13-C14 -101°; C2-C13-C14-C15 168°; hydrogen bond O5-H···O1 1.61 Å | 0.61
5: O1-C2-C3-C4 -1°; C3-C4-O5-H19 0°; C3-C4-C6-C7 -164°; O1-C2-C13-C14 -5°; C2-C13-C14-C15 -74°; hydrogen bond O5-H···O1 1.62 Å | 0.76

O=C(/C=C(/O)c1ccc(Cl)cc1)CCO

1: O1-C2-C3-C4 8°; C3-C4-O5-H17 172°; C3-C4-C6-C7 -55°; O1-C2-C13-C14 5°; C2-C13-C14-O15 -63°; hydrogen bond O15-H···O1 2.11 Å | 0.00
2: O1-C2-C3-C4 173°; C3-C4-O5-H17 -6°; C3-C4-C6-C7 -57°; O1-C2-C13-C14 19°; C2-C13-C14-O15 -68°; hydrogen bond O15-H···O1 2.07 Å | 0.89
3: O1-C2-C3-C4 176°; C3-C4-O5-H17 -4°; C3-C4-C6-C7 -68°; O1-C2-C13-C14 6°; C2-C13-C14-O15 61°; hydrogen bond O15-H···O1 2.16 Å | 1.31
4: O1-C2-C3-C4 -7°; C3-C4-O5-H17 -170°; C3-C4-C6-C7 -130°; O1-C2-C13-C14 3°; C2-C13-C14-O15 -179° | 2.94

O=C(/C=C(/O)c1ccc(F)cc1)CC(F)(F)F

1: O1-C2-C3-C4 -1°; C3-C4-O5-H19 170°; C3-C4-C6-C7 131°; O1-C2-C13-C14 106°; C2-C13-C14-F15 -55° | 0.00
2: O1-C2-C3-C4 -5°; C3-C4-O5-H19 170°; C3-C4-C6-C7 131°; O1-C2-C13-C14 103°; C2-C13-C14-F15 -175° | 0.00
3: O1-C2-C3-C4 -3°; C3-C4-O5-H19 -5°; C3-C4-C6-C7 -41°; O1-C2-C13-C14 111°; C2-C13-C14-F15 -52° | 0.19
4: O1-C2-C3-C4 -6°; C3-C4-O5-H19 -171°; C3-C4-C6-C7 53°; O1-C2-C13-C14 -2°; C2-C13-C14-F15 -180° | 0.61
5: O1-C2-C3-C4 156°; C3-C4-O5-H19 -8°; C3-C4-C6-C7 131°; O1-C2-C13-C14 104°; C2-C13-C14-F15 -51° | 1.11

O=C(/C=C(/O)c1ccc(F)cc1)C[SiH3]

1: O1-C2-C3-C4 -3°; C3-C4-O5-H16 -170°; C3-C4-C6-C7 52°; O1-C2-C13-Si14 94° | 0.00
2: O1-C2-C3-C4 -9°; C3-C4-O5-H16 -171°; C3-C4-C6-C7 -130°; O1-C2-C13-Si14 93° | 0.01
3: O1-C2-C3-C4 0°; C3-C4-O5-H16 170°; C3-C4-C6-C7 -53°; O1-C2-C13-Si14 95° | 0.01
4: O1-C2-C3-C4 -162°; C3-C4-O5-H16 7°; C3-C4-C6-C7 53°; O1-C2-C13-Si14 -100° | 0.71
5: O1-C2-C3-C4 -3°; C3-C4-O5-H16 -171°; C3-C4-C6-C7 -131°; O1-C2-C13-Si14 -2° | 0.78

O=C(/C=C(\O)c1ccc(F)cc1)C[SiH3]

1: O1-C2-C3-C4 0°; C3-C4-O5-H16 0°; C3-C4-C6-C7 17°; O1-C2-C13-Si14 95°; hydrogen bond O5-H···O1 1.61 Å | 0.00
2: O1-C2-C3-C4 -1°; C3-C4-O5-H16 0°; C3-C4-C6-C7 -171°; O1-C2-C13-Si14 -93°; hydrogen bond O5-H···O1 1.61 Å | 0.04
3: O1-C2-C3-C4 -1°; C3-C4-O5-H16 0°; C3-C4-C6-C7 17°; O1-C2-C13-Si14 6°; hydrogen bond O5-H···O1 1.63 Å | 1.26

O=C(/C=C(/O)c1ccc(F)cc1)Cc1ccco1

1: O1-C2-C3-C4 -15°; C3-C4-O5-H20 168°; C3-C4-C6-C7 134°; O1-C2-C13-C14 126°; C2-C13-C14-C15 120° | 0.00
2: O1-C2-C3-C4 -1°; C3-C4-O5-H20 170°; C3-C4-C6-C7 130°; O1-C2-C13-C14 119°; C2-C13-C14-C15 -85° | 0.10
3: O1-C2-C3-C4 -7°; C3-C4-O5-H20 169°; C3-C4-C6-C7 -51°; O1-C2-C13-C14 117°; C2-C13-C14-C15 -86° | 0.15
4: O1-C2-C3-C4 154°; C3-C4-O5-H20 166°; C3-C4-C6-C7 128°; O1-C2-C13-C14 -68°; C2-C13-C14-C15 24° | 0.17
5: O1-C2-C3-C4 -9°; C3-C4-O5-H20 -170°; C3-C4-C6-C7 -131°; O1-C2-C13-C14 117°; C2-C13-C14-C15 -84° | 0.29